Calculated enthalpies of homolysis (isolated molecules, 298.15 K, ±0.5 kcal/mol)

**CN1CCC(O)CC1**

bond: radicals formed; enthalpy of homolysis (kcal/mol)
C-N: [CH3] (methyl radical) + OC1CC[N]CC1; 80.7
C-O: CN1CC[CH]CC1 + [OH] (hydroxyl radical); 95.9
C-H: [CH2]N1CCC(O)CC1 + [H] (hydrogen atom); 92.8
C-H: CN1[CH]CC(O)CC1 + [H] (hydrogen atom); 91.9
C-H: CN1C[CH]C(O)CC1 + [H] (hydrogen atom); 100.8
C-H: CN1CC[C](O)CC1 + [H] (hydrogen atom); 94.3
O-H: CN1CCC([O])CC1 + [H] (hydrogen atom); 105.8

**CC(C)C(C)C(=O)O**

C-C: [CH3] (methyl radical) + C[CH]C(C)C(=O)O; 88.3
C-C: C[CH]C (isopropyl radical) + C[CH]C(=O)O; 79.6
C-C: CC(C)[CH]C(=O)O + [CH3] (methyl radical); 82.4
C-C: C[CH]C(C)C + O=[C]O; 91.0
C-O: CC(C)C(C)[C]=O + [OH] (hydroxyl radical); 108.7
C-H: [CH2]C(C)C(C)C(=O)O + [H] (hydrogen atom); 101.6
C-H: C[C](C)C(C)C(=O)O + [H] (hydrogen atom); 96.5
C-H: C[C](C(=O)O)C(C)C + [H] (hydrogen atom); 90.4
C-H: [CH2]C(C(=O)O)C(C)C + [H] (hydrogen atom); 101.8
O-H: CC(C)C(C)C([O])=O + [H] (hydrogen atom); 109.0